# Geometry (calculated, isolated molecules, Å, at the energy minimum)

## O=C(Cc1cnns1)N1[C@H]2CCCC[C@H]2[C@@H]2CS[C@@H]21, C13H17N3OS2

Rotational constants (GHz): 0.652, 0.175, 0.143

36
O=C(Cc1cnns1)N1[C@H]2CCCC[C@H]2[C@@H]2CS[C@@H]21
H -0.1312 -0.8594 -3.9058
H -2.7842 2.4270 1.0866
S 2.6626 -1.6624 3.8378
C -1.6745 0.1091 -0.9288
C -2.8500 1.0191 -1.2703
S 0.4268 -2.1325 -1.8938
C -0.5277 0.0969 -1.9488
H -1.8435 3.7981 0.5279
C 4.0202 -2.8716 2.1669
N 0.2956 -0.2655 0.2522
C 2.3257 -1.3586 1.0098
H -1.6197 -1.4468 -3.1228
H -3.4499 3.0836 -1.2353
H 2.9992 -0.6299 0.5488
H -0.3331 2.1114 1.5789
H -1.7999 2.8428 -1.7715
O 0.6778 -0.3979 2.4711
C 2.9893 -1.9682 2.2011
H -2.0319 -0.9208 -0.8467
C 0.6499 -0.4564 -1.1282
H -1.5138 0.0481 1.2507
C -0.9768 0.4489 0.3916
C -0.6178 -1.0578 -2.9551
C -2.5485 2.4983 -1.0521
H -3.1637 0.8346 -2.3005
H 1.6377 -0.0648 -1.3610
H -0.3602 1.0821 -2.3842
H -3.6951 0.7417 -0.6353
C 1.0284 -0.6388 1.3257
N 3.8653 -2.6974 4.3652
C -2.0271 2.7369 0.3602
H 4.4694 -3.2843 1.2773
N 4.4877 -3.2619 3.3847
H 2.1489 -2.1306 0.2577
C -0.7442 1.9460 0.5835
H 0.0086 2.2808 -0.1374

## CSCNc1cccc(C2CC2)c1, C11H15NS

Rotational constants (GHz): 1.541, 0.288, 0.257

28
CSCNc1cccc(C2CC2)c1
H -0.6531 4.4178 1.6877
C 2.5140 0.0749 0.8234
H -1.2134 0.3151 -0.0957
H 2.4667 2.2119 0.9833
H 2.3010 -2.0485 0.5876
H -2.3868 -3.3110 -2.7150
S -2.3062 -3.8630 -0.3737
C 1.8096 -1.0851 0.5471
H -1.2075 2.6244 0.0719
H -2.0573 -1.5479 -0.8670
C 0.5464 1.4062 0.4258
C 0.1638 3.8167 1.3192
C 1.8959 1.3200 0.7631
C 0.4542 -1.0159 0.2061
C -0.1648 0.2351 0.1550
H -0.0113 4.6380 -0.7369
H -2.1541 -5.0421 -2.4143
H 1.5870 3.8386 -0.3829
C 0.5449 3.9469 -0.1226
C -1.8561 -4.0423 -2.1092
N -0.2263 -2.1939 -0.1090
H -2.0935 -1.8842 0.8692
C -0.1667 2.7054 0.3539
H 0.9482 3.6193 2.0346
H 3.5599 0.0084 1.0895
H -0.7839 -3.9269 -2.2401
C -1.6729 -2.2081 -0.0893
H 0.1624 -3.0101 0.3384

## C1CC(C2CC2)=NN1, C6H10N2

Rotational constants (GHz): 5.219, 1.383, 1.223

18
C1CC(C2CC2)=NN1
C 1.2519 1.8452 -0.6117
H 0.2142 -2.6350 -0.8011
C 0.1899 -1.3506 0.9337
H -0.8083 -3.2681 0.5116
H 0.7681 1.3819 1.4945
H -1.9315 -1.8663 -1.4085
N -1.6172 -1.5896 -0.4903
C 0.4047 1.2345 0.4865
H 1.3141 1.2892 -1.5347
H -0.8940 2.2849 -0.9389
C -0.4715 -2.3655 0.0091
N -1.2190 -0.2397 -0.5497
H -0.0801 3.3832 0.2758
H -0.2340 -1.3840 1.9410
C -0.0750 2.4445 -0.2556
H 2.1488 2.3695 -0.3199
H 1.2690 -1.4615 1.0102
C -0.2299 -0.0725 0.2480